## Calculated conformers of C=C/C=C(/C(=O)C1CCC1)C(F)(F)F (gas phase, atoms numbered as in the SMILES, hydrogens last, from a machine-learned potential, ±0.1 kcal/mol)

conformer,shape,relative energy (kcal/mol)
1,C1-C2-C3-C4 -180°; C3-C4-C5-O6 -10°; C4-C5-C7-C8 100°; C3-C4-C11-F12 135°,0.00
2,C1-C2-C3-C4 180°; C3-C4-C5-O6 -21°; C4-C5-C7-C8 177°; C3-C4-C11-F12 11°,0.01
3,C1-C2-C3-C4 -179°; C3-C4-C5-O6 17°; C4-C5-C7-C8 179°; C3-C4-C11-F12 -6°,0.34
4,C1-C2-C3-C4 -180°; C3-C4-C5-O6 14°; C4-C5-C7-C8 -100°; C3-C4-C11-F12 -141°,0.43
5,C1-C2-C3-C4 179°; C3-C4-C5-O6 179°; C4-C5-C7-C8 176°; C3-C4-C11-F12 121°,0.79